Calculated enthalpies of homolysis (isolated molecules, 298.15 K, some bonds left out, ±0.6 kcal/mol):

CN(C)c1cccc2ccc(C3CC3)cc12:

bond: radicals formed; enthalpy of homolysis (kcal/mol)
- C-N: methyl radical, [CH3] + C[N]c1cccc2ccc(C3CC3)cc12; 65.5
- C-N: C[N]C + [c]1cccc2ccc(C3CC3)cc12; 93.7
- C-C: CN(C)c1cccc2cc[c]cc12 + [CH]1CC1; 112.7
- C-H: [CH2]N(C)c1cccc2ccc(C3CC3)cc12 + hydrogen atom, [H]; 92.1
- C-H: CN(C)c1[c]ccc2ccc(C3CC3)cc12 + hydrogen atom, [H]; 112.1
- C-H: CN(C)c1c[c]cc2ccc(C3CC3)cc12 + hydrogen atom, [H]; 112.2
- C-H: CN(C)c1cc[c]c2ccc(C3CC3)cc12 + hydrogen atom, [H]; 113.4
- C-H: CN(C)c1cccc2[c]cc(C3CC3)cc12 + hydrogen atom, [H]; 112.8
- C-H: CN(C)c1cccc2c[c]c(C3CC3)cc12 + hydrogen atom, [H]; 112.0
- C-H: CN(C)c1cccc2ccc([C]3CC3)cc12 + hydrogen atom, [H]; 96.6
- C-H: CN(C)c1cccc2ccc(C3[CH]C3)cc12 + hydrogen atom, [H]; 108.1
- C-H: CN(C)c1cccc2ccc(C3CC3)[c]c12 + hydrogen atom, [H]; 111.9

CN(C)c1cccc2ccc(F)cc12:

- C-N: methyl radical, [CH3] + C[N]c1cccc2ccc(F)cc12; 65.8
- C-N: C[N]C + Fc1ccc2ccc[c]c2c1; 94.1
- C-F: CN(C)c1cccc2cc[c]cc12 + fluorine atom, [F]; 126.6
- C-H: [CH2]N(C)c1cccc2ccc(F)cc12 + hydrogen atom, [H]; 92.0
- C-H: CN(C)c1[c]ccc2ccc(F)cc12 + hydrogen atom, [H]; 112.4
- C-H: CN(C)c1c[c]cc2ccc(F)cc12 + hydrogen atom, [H]; 112.4
- C-H: CN(C)c1cc[c]c2ccc(F)cc12 + hydrogen atom, [H]; 113.6
- C-H: CN(C)c1cccc2[c]cc(F)cc12 + hydrogen atom, [H]; 113.4
- C-H: CN(C)c1cccc2c[c]c(F)cc12 + hydrogen atom, [H]; 115.1
- C-H: CN(C)c1cccc2ccc(F)[c]c12 + hydrogen atom, [H]; 115.0

COC(=O)c1ccc2cccc(Br)c2c1:

- C-O: methyl radical, [CH3] + [O]C(=O)c1ccc2cccc(Br)c2c1; 88.0
- C-O: methoxy radical, C[O] + O=[C]c1ccc2cccc(Br)c2c1; 100.6
- C-C: CO[C]=O + Brc1cccc2cc[c]cc12; 108.1
- C-Br: COC(=O)c1ccc2ccc[c]c2c1 + bromine atom, [Br]; 82.2
- C-H: [CH2]OC(=O)c1ccc2cccc(Br)c2c1 + hydrogen atom, [H]; 99.2
- C-H: COC(=O)c1[c]cc2cccc(Br)c2c1 + hydrogen atom, [H]; 114.4
- C-H: COC(=O)c1c[c]c2cccc(Br)c2c1 + hydrogen atom, [H]; 113.4
- C-H: COC(=O)c1ccc2[c]ccc(Br)c2c1 + hydrogen atom, [H]; 113.8
- C-H: COC(=O)c1ccc2c[c]cc(Br)c2c1 + hydrogen atom, [H]; 113.0
- C-H: COC(=O)c1ccc2cc[c]c(Br)c2c1 + hydrogen atom, [H]; 114.0
- C-H: COC(=O)c1[c]c2c(Br)cccc2cc1 + hydrogen atom, [H]; 114.2

COC(=O)c1ccc2cccc(C#N)c2c1:

- C-O: methyl radical, [CH3] + N#Cc1cccc2ccc(C([O])=O)cc12; 88.8
- C-O: methoxy radical, C[O] + N#Cc1cccc2ccc([C]=O)cc12; 101.1
- C-C: CO[C]=O + N#Cc1cccc2cc[c]cc12; 107.8
- C-C: COC(=O)c1ccc2ccc[c]c2c1 + [C]#N; 134.2
- C-H: [CH2]OC(=O)c1ccc2cccc(C#N)c2c1 + hydrogen atom, [H]; 99.4
- C-H: COC(=O)c1[c]cc2cccc(C#N)c2c1 + hydrogen atom, [H]; 114.8
- C-H: COC(=O)c1c[c]c2cccc(C#N)c2c1 + hydrogen atom, [H]; 113.7
- C-H: COC(=O)c1ccc2[c]ccc(C#N)c2c1 + hydrogen atom, [H]; 113.5
- C-H: COC(=O)c1ccc2c[c]cc(C#N)c2c1 + hydrogen atom, [H]; 113.6
- C-H: COC(=O)c1ccc2cc[c]c(C#N)c2c1 + hydrogen atom, [H]; 114.6
- C-H: COC(=O)c1[c]c2c(C#N)cccc2cc1 + hydrogen atom, [H]; 115.2

COC(=O)c1ccc2cccc(C(C)(C)C)c2c1:

- C-O: methyl radical, [CH3] + CC(C)(C)c1cccc2ccc(C([O])=O)cc12; 87.3
- C-O: methoxy radical, C[O] + CC(C)(C)c1cccc2ccc([C]=O)cc12; 100.3
- C-C: CO[C]=O + CC(C)(C)c1cccc2cc[c]cc12; 108.5
- C-C: COC(=O)c1ccc2ccc[c]c2c1 + tert-butyl radical, C[C](C)C; 94.1
- C-C: COC(=O)c1ccc2cccc([C](C)C)c2c1 + methyl radical, [CH3]; 73.9
- C-H: [CH2]OC(=O)c1ccc2cccc(C(C)(C)C)c2c1 + hydrogen atom, [H]; 99.1
- C-H: COC(=O)c1[c]cc2cccc(C(C)(C)C)c2c1 + hydrogen atom, [H]; 114.0
- C-H: COC(=O)c1c[c]c2cccc(C(C)(C)C)c2c1 + hydrogen atom, [H]; 113.0
- C-H: COC(=O)c1ccc2[c]ccc(C(C)(C)C)c2c1 + hydrogen atom, [H]; 113.4
- C-H: COC(=O)c1ccc2c[c]cc(C(C)(C)C)c2c1 + hydrogen atom, [H]; 112.5
- C-H: COC(=O)c1ccc2cc[c]c(C(C)(C)C)c2c1 + hydrogen atom, [H]; 110.1
- C-H: [CH2]C(C)(C)c1cccc2ccc(C(=O)OC)cc12 + hydrogen atom, [H]; 99.7
- C-H: COC(=O)c1[c]c2c(C(C)(C)C)cccc2cc1 + hydrogen atom, [H]; 108.7

COC(=O)c1ccc2cccc(C(C)C)c2c1:

- C-O: methyl radical, [CH3] + CC(C)c1cccc2ccc(C([O])=O)cc12; 87.3
- C-O: methoxy radical, C[O] + CC(C)c1cccc2ccc([C]=O)cc12; 100.1
- C-C: CO[C]=O + CC(C)c1cccc2cc[c]cc12; 108.3
- C-C: COC(=O)c1ccc2ccc[c]c2c1 + isopropyl radical, C[CH]C; 100.2
- C-C: C[CH]c1cccc2ccc(C(=O)OC)cc12 + methyl radical, [CH3]; 74.8
- C-H: COC(=O)c1[c]cc2cccc(C(C)C)c2c1 + hydrogen atom, [H]; 113.9
- C-H: COC(=O)c1c[c]c2cccc(C(C)C)c2c1 + hydrogen atom, [H]; 113.1
- C-H: COC(=O)c1ccc2[c]ccc(C(C)C)c2c1 + hydrogen atom, [H]; 113.4
- C-H: COC(=O)c1ccc2c[c]cc(C(C)C)c2c1 + hydrogen atom, [H]; 112.5
- C-H: COC(=O)c1ccc2cc[c]c(C(C)C)c2c1 + hydrogen atom, [H]; 111.6
- C-H: COC(=O)c1ccc2cccc([C](C)C)c2c1 + hydrogen atom, [H]; 88.5
- C-H: [CH2]C(C)c1cccc2ccc(C(=O)OC)cc12 + hydrogen atom, [H]; 101.5
- C-H: COC(=O)c1[c]c2c(C(C)C)cccc2cc1 + hydrogen atom, [H]; 112.1